Reaction thermochemistry (calculated, isolated molecules, 298.15 K, ±2 to 4 kJ/mol)

reaction	type	ΔH (kJ/mol)	Gibbs energy of reaction (kJ/mol)
O=CC(O)C(O)C(=O)O + hydrogen, [H][H] → O=C(O)C(O)C(O)CO	hydrogenation of the C=O bond	-77.9	-43.0
O=CC(O)C(O)C(=O)O + methylamine, CN → CN=CC(O)C(O)C(=O)O + water, O	imine formation with methylamine	-34.4	-28.7
O=CC(O)C(O)C(=O)O + chlorine, ClCl → O=CC(O)C(O)(Cl)C(=O)O + hydrogen chloride, Cl	chlorination of a saturated carbon	-128.4	-124.6
O=CC(O)C(O)C(=O)O → O=CC(=O)C(O)C(=O)O + hydrogen, [H][H]	loss of hydrogen from the alcohol	106.0	65.2
C#CCCCC(C)=O + chlorine, ClCl → C#CC(Cl)CCC(C)=O + hydrogen chloride, Cl	chlorination of a saturated carbon	-113.3	-111.0
C#CCCCC(C)=O + hydrogen, [H][H] → C=CCCCC(C)=O	hydrogenation of the C#C bond to C=C	-164.8	-127.8
C#CCCCC(C)=O + methane, C → C#CCCC + acetone, CC(C)=O	exchange of groups with methane	15.0	5.0
C#CCCCC(C)=O + chlorine, ClCl → C#CCC(Cl)CC(C)=O + hydrogen chloride, Cl	chlorination of a saturated carbon	-124.5	-121.9
N#Cc1ccncc1 + chlorine, ClCl → N#Cc1ccnc(Cl)c1 + hydrogen chloride, Cl	chlorination of the aromatic ring	-123.4	-123.2
N#Cc1ccncc1 + nitric acid, O[N+](=O)[O-] → N#Cc1ccncc1[N+](=O)[O-] + water, O	nitration of the aromatic ring with nitric acid	-90.3	-86.2
N#Cc1ccncc1 + water, O → NC(=O)c1ccncc1	addition of water to the C≡N bond	-77.6	-32.3
N#Cc1ccncc1 + chlorine, ClCl → N#Cc1ccncc1Cl + hydrogen chloride, Cl	chlorination of the aromatic ring	-111.0	-110.7
CC(=O)NC1CC(C)OC1=O + chlorine, ClCl → CC(=O)NC1CC(C)(Cl)OC1=O + hydrogen chloride, Cl	chlorination of a saturated carbon	-131.8	-128.2
CC(=O)NC1CC(C)OC1=O + chlorine, ClCl → CC(=O)NC1(Cl)CC(C)OC1=O + hydrogen chloride, Cl	chlorination of a saturated carbon	-121.3	-117.4
CC(=O)NC1CC(C)OC1=O + water, O → acetic acid, CC(=O)O + CC1CC(N)C(=O)O1	hydrolysis of the C(=O)-N bond	24.7	19.0
CC(=O)NC1CC(C)OC1=O + methane, C → ethane, CC + CC1CC(NC=O)C(=O)O1	exchange of groups with methane	38.5	37.7
OCCCOC(F)(F)F + chlorine, ClCl → OCC(Cl)COC(F)(F)F + hydrogen chloride, Cl	chlorination of a saturated carbon	-123.2	-119.2
OCCCOC(F)(F)F → O=CCCOC(F)(F)F + hydrogen, [H][H]	loss of hydrogen from the alcohol	76.8	39.3
OCCCOC(F)(F)F + methane, C → 1-propanol, CCCO + COC(F)(F)F	exchange of groups with methane	26.5	16.0
OCCCOC(F)(F)F → C=CCOC(F)(F)F + water, O	loss of water	45.0	-1.1
C=C(C)C1CCC(Cl)CC1 + 1,3-butadiene, C=CC=C → CC1(C2CCC(Cl)CC2)CC=CCC1	Diels-Alder reaction with 1,3-butadiene	-152.7	-87.0
C=C(C)C1CCC(Cl)CC1 + chlorine, ClCl → C=C(C)C1CCC(Cl)C(Cl)C1 + hydrogen chloride, Cl	chlorination of a saturated carbon	-128.0	-124.2
C=C(C)C1CCC(Cl)CC1 → C=C(C)C1CC=CCC1 + hydrogen chloride, Cl	loss of hydrogen chloride	68.4	22.4
C=C(C)C1CCC(Cl)CC1 + chlorine, ClCl → C=C(C)C1CCC(Cl)(Cl)CC1 + hydrogen chloride, Cl	chlorination of a saturated carbon	-122.9	-118.7
N#CC=CC(=O)O + hydrogen, [H][H] → N#CCCC(=O)O	hydrogenation of the C=C bond	-127.4	-92.8
N#CC=CC(=O)O + water, O → N#CCC(O)C(=O)O	addition of water to the C=C bond	-42.6	4.5
N#CC=CC(=O)O + hydrogen bromide, Br → N#CC(Br)CC(=O)O	addition of hydrogen bromide to the C=C bond	-47.5	-3.1
N#CC=CC(=O)O + 1,3-butadiene, C=CC=C → N#CC1CC=CCC1C(=O)O	Diels-Alder reaction with 1,3-butadiene	-167.2	-104.5
C=CC(OC(=O)CF)c1ccc(C#N)cc1 + chlorine, ClCl → C=CC(OC(=O)C(F)Cl)c1ccc(C#N)cc1 + hydrogen chloride, Cl	chlorination of a saturated carbon	-112.1	-108.6
C=CC(OC(=O)CF)c1ccc(C#N)cc1 + nitric acid, O[N+](=O)[O-] → C=CC(OC(=O)CF)c1ccc(C#N)cc1[N+](=O)[O-] + water, O	nitration of the aromatic ring with nitric acid	-102.5	-94.9
C=CC(OC(=O)CF)c1ccc(C#N)cc1 + water, O → C=CC(OC(=O)CF)c1ccc(C(N)=O)cc1	addition of water to the C≡N bond	-73.4	-25.6
C=CC(OC(=O)CF)c1ccc(C#N)cc1 + water, O → C=CC(O)c1ccc(C#N)cc1 + O=C(O)CF	hydrolysis of the C(=O)-O bond	12.6	4.5